**Bond dissociation enthalpy by substituent, computed (isolated molecules, 298.15 K, machine-learned potential, ±2 kJ/mol)**

substituent	molecule	product	bond dissociation enthalpy (kJ/mol)
methoxy	COCCCCc1ccccc1	COCCC[CH]c1ccccc1 + [H]	361
acetyl	CC(=O)CCCCc1ccccc1	CC(=O)CCC[CH]c1ccccc1 + [H]	363
carbamoyl	NC(=O)CCCCc1ccccc1	NC(=O)CCC[CH]c1ccccc1 + [H]	363
mercapto	SCCCCc1ccccc1	SCCC[CH]c1ccccc1 + [H]	365
bromo	BrCCCCc1ccccc1	BrCCC[CH]c1ccccc1 + [H]	365
chloro	ClCCCCc1ccccc1	ClCCC[CH]c1ccccc1 + [H]	365
acetamido	CC(=O)NCCCCc1ccccc1	CC(=O)NCCC[CH]c1ccccc1 + [H]	366
amino	NCCCCc1ccccc1	NCCC[CH]c1ccccc1 + [H]	368
hydroxymethyl	OCCCCCc1ccccc1	OCCCC[CH]c1ccccc1 + [H]	368
H	CCCCc1ccccc1	CCC[CH]c1ccccc1 + [H]	368
hydroxy	OCCCCc1ccccc1	OCCC[CH]c1ccccc1 + [H]	368
benzyl	c1ccc(CCCCCc2ccccc2)cc1	[CH](CCCCc1ccccc1)c1ccccc1 + [H]	368
tert-butyl	CC(C)(C)CCCCc1ccccc1	CC(C)(C)CCC[CH]c1ccccc1 + [H]	368
carboxy	O=C(O)CCCCc1ccccc1	O=C(O)CCC[CH]c1ccccc1 + [H]	368
phenyl	c1ccc(CCCCc2ccccc2)cc1	[CH](CCCc1ccccc1)c1ccccc1 + [H]	369
acetoxy	CC(=O)OCCCCc1ccccc1	CC(=O)OCCC[CH]c1ccccc1 + [H]	369
fluoro	FCCCCc1ccccc1	FCCC[CH]c1ccccc1 + [H]	370
trifluoromethyl	FC(F)(F)CCCCc1ccccc1	FC(F)(F)CCC[CH]c1ccccc1 + [H]	371
dimethylamino	CN(C)CCCCc1ccccc1	CN(C)CCC[CH]c1ccccc1 + [H]	372
nitro	O=[N+]([O-])CCCCc1ccccc1	O=[N+]([O-])CCC[CH]c1ccccc1 + [H]	372

substituent	molecule	product	bond dissociation enthalpy (kJ/mol)
formyl	O=CCNC(=O)CC1CC1	O=C[CH]NC(=O)CC1CC1 + [H]	334
2-furyl	O=C(CC1CC1)NCc1ccco1	O=C(CC1CC1)N[CH]c1ccco1 + [H]	336
phenyl	O=C(CC1CC1)NCc1ccccc1	O=C(CC1CC1)N[CH]c1ccccc1 + [H]	341
acetyl	CC(=O)CNC(=O)CC1CC1	CC(=O)[CH]NC(=O)CC1CC1 + [H]	341
4-aminophenyl	Nc1ccc(CNC(=O)CC2CC2)cc1	Nc1ccc([CH]NC(=O)CC2CC2)cc1 + [H]	344
carboxy	O=C(O)CNC(=O)CC1CC1	O=C(O)[CH]NC(=O)CC1CC1 + [H]	349
methoxycarbonyl	COC(=O)CNC(=O)CC1CC1	COC(=O)[CH]NC(=O)CC1CC1 + [H]	351
carbamoyl	NC(=O)CNC(=O)CC1CC1	NC(=O)[CH]NC(=O)CC1CC1 + [H]	351
cyano	N#CCNC(=O)CC1CC1	N#C[CH]NC(=O)CC1CC1 + [H]	359
nitro	O=C(CC1CC1)NC[N+](=O)[O-]	O=C(CC1CC1)N[CH][N+](=O)[O-] + [H]	373
aminomethyl	NCCNC(=O)CC1CC1	NC[CH]NC(=O)CC1CC1 + [H]	385
methylsulfonyl	CS(=O)(=O)CNC(=O)CC1CC1	CS(=O)(=O)[CH]NC(=O)CC1CC1 + [H]	390
acetamido	CC(=O)NCNC(=O)CC1CC1	CC(=O)N[CH]NC(=O)CC1CC1 + [H]	391
H	CNC(=O)CC1CC1	[CH2]NC(=O)CC1CC1 + [H]	391
mercapto	O=C(CC1CC1)NCS	O=C(CC1CC1)N[CH]S + [H]	391
methyl	CCNC(=O)CC1CC1	C[CH]NC(=O)CC1CC1 + [H]	393
ethyl	CCCNC(=O)CC1CC1	CC[CH]NC(=O)CC1CC1 + [H]	395
methoxy	COCNC(=O)CC1CC1	CO[CH]NC(=O)CC1CC1 + [H]	397
acetoxy	CC(=O)OCNC(=O)CC1CC1	CC(=O)O[CH]NC(=O)CC1CC1 + [H]	406
fluoro	O=C(CC1CC1)NCF	O=C(CC1CC1)N[CH]F + [H]	410

substituent	molecule	product	bond dissociation enthalpy (kJ/mol)
isopropenyl	C=CCC(CN)C(=C)C	C=CC[CH]C(=C)C + [CH2]N	291
acetamido	C=CCC(CN)NC(C)=O	C=CC[CH]NC(C)=O + [CH2]N	331
methoxy	C=CCC(CN)OC	C=CC[CH]OC + [CH2]N	331
hydroxy	C=CCC(O)CN	C=CC[CH]O + [CH2]N	338
methyl	C=CCC(C)CN	C=CC[CH]C + [CH2]N	340
H	C=CCCCN	[CH2]CC=C + [CH2]N	344